# Effects of one substituent, computed (gas phase, 298.15 K, from a machine-learned potential, ±2 kJ/mol)

## Bond dissociation enthalpy

substituent: molecule, product, bond dissociation enthalpy (kJ/mol)
- methoxycarbonyl: COC(=O)c1cc(CO)[nH]n1, COC(=O)c1[c]c(CO)[nH]n1 + [H], 510
- acetamido: CC(=O)Nc1cc(CO)[nH]n1, CC(=O)Nc1[c]c(CO)[nH]n1 + [H], 510
- mercapto: OCc1cc(S)n[nH]1, OCc1[c]c(S)n[nH]1 + [H], 507
- phenyl: OCc1cc(-c2ccccc2)n[nH]1, OCc1[c]c(-c2ccccc2)n[nH]1 + [H], 502
- methylthio: CSc1cc(CO)[nH]n1, CSc1[c]c(CO)[nH]n1 + [H], 507
- amino: Nc1cc(CO)[nH]n1, Nc1[c]c(CO)[nH]n1 + [H], 505
- tert-butyl: CC(C)(C)c1cc(CO)[nH]n1, CC(C)(C)c1[c]c(CO)[nH]n1 + [H], 502
- hydroxy: OCc1cc(O)n[nH]1, OCc1[c]c(O)n[nH]1 + [H], 509
- chloro: OCc1cc(Cl)n[nH]1, OCc1[c]c(Cl)n[nH]1 + [H], 510
- aminomethyl: NCc1cc(CO)[nH]n1, NCc1[c]c(CO)[nH]n1 + [H], 504
- fluoro: OCc1cc(F)n[nH]1, OCc1[c]c(F)n[nH]1 + [H], 511
- dimethylamino: CN(C)c1cc(CO)[nH]n1, CN(C)c1[c]c(CO)[nH]n1 + [H], 502
- nitro: O=[N+]([O-])c1cc(CO)[nH]n1, O=[N+]([O-])c1[c]c(CO)[nH]n1 + [H], 514
- trifluoromethyl: OCc1cc(C(F)(F)F)n[nH]1, OCc1[c]c(C(F)(F)F)n[nH]1 + [H], 510
- ethynyl: C#Cc1cc(CO)[nH]n1, C#Cc1[c]c(CO)[nH]n1 + [H], 508
- methylsulfonyl: CS(=O)(=O)c1cc(CO)[nH]n1, CS(=O)(=O)c1[c]c(CO)[nH]n1 + [H], 513
- isopropyl: CC(C)c1cc(CO)[nH]n1, CC(C)c1[c]c(CO)[nH]n1 + [H], 502
- hydroxymethyl: OCc1cc(CO)[nH]n1, OCc1[c]c(CO)[nH]n1 + [H], 505
- acetoxy: CC(=O)Oc1cc(CO)[nH]n1, CC(=O)Oc1[c]c(CO)[nH]n1 + [H], 507
- cyano: N#Cc1cc(CO)[nH]n1, N#Cc1[c]c(CO)[nH]n1 + [H], 510
- methyl: Cc1cc(CO)[nH]n1, Cc1[c]c(CO)[nH]n1 + [H], 503
- acetyl: CC(=O)c1cc(CO)[nH]n1, CC(=O)c1[c]c(CO)[nH]n1 + [H], 510
- benzyl: OCc1cc(Cc2ccccc2)n[nH]1, OCc1[c]c(Cc2ccccc2)n[nH]1 + [H], 504
- cyclopropyl: OCc1cc(C2CC2)n[nH]1, OCc1[c]c(C2CC2)n[nH]1 + [H], 503
- H: OCc1ccn[nH]1, OCc1[c]cn[nH]1 + [H], 504
- ethyl: CCc1cc(CO)[nH]n1, CCc1[c]c(CO)[nH]n1 + [H], 502
- carboxy: O=C(O)c1cc(CO)[nH]n1, O=C(O)c1[c]c(CO)[nH]n1 + [H], 512
- bromo: OCc1cc(Br)n[nH]1, OCc1[c]c(Br)n[nH]1 + [H], 510
- carbamoyl: NC(=O)c1cc(CO)[nH]n1, NC(=O)c1[c]c(CO)[nH]n1 + [H], 512
- formyl: O=Cc1cc(CO)[nH]n1, O=Cc1[c]c(CO)[nH]n1 + [H], 510
- vinyl: C=Cc1cc(CO)[nH]n1, C=Cc1[c]c(CO)[nH]n1 + [H], 503
- methoxy: COc1cc(CO)[nH]n1, COc1[c]c(CO)[nH]n1 + [H], 509

## Deprotonation enthalpy

substituent: molecule, product, deprotonation enthalpy (kJ/mol)
- difluoromethyl: N#Cc1ccc(CC(C(=O)O)C(F)F)cc1, N#Cc1ccc(CC(C(=O)[O-])C(F)F)cc1, 1359
- 2-thienyl: N#Cc1ccc(CC(C(=O)O)c2cccs2)cc1, N#Cc1ccc(CC(C(=O)[O-])c2cccs2)cc1, 1379
- H: N#Cc1ccc(CCC(=O)O)cc1, N#Cc1ccc(CCC(=O)[O-])cc1, 1403
- trifluoromethyl: N#Cc1ccc(CC(C(=O)O)C(F)(F)F)cc1, N#Cc1ccc(CC(C(=O)[O-])C(F)(F)F)cc1, 1360
- cyano: N#Cc1ccc(CC(C#N)C(=O)O)cc1, N#Cc1ccc(CC(C#N)C(=O)[O-])cc1, 1342
- cyclopropyl: N#Cc1ccc(CC(C(=O)O)C2CC2)cc1, N#Cc1ccc(CC(C(=O)[O-])C2CC2)cc1, 1396

## Proton affinity

substituent: molecule, product, proton affinity (kJ/mol)
- chloro: COc1cnc(Cl)cn1, COc1cnc(Cl)c[nH+]1, 865
- acetoxy: COc1cnc(OC(C)=O)cn1, COc1cnc(OC(C)=O)c[nH+]1, 890
- aminomethyl: COc1cnc(CN)cn1, COc1cnc(CN)c[nH+]1, 915
- cyano: COc1cnc(C#N)cn1, COc1cnc(C#N)c[nH+]1, 834
- acetyl: COc1cnc(C(C)=O)cn1, COc1cnc(C(C)=O)c[nH+]1, 876
- ethyl: CCc1cnc(OC)cn1, CCc1c[nH+]c(OC)cn1, 903
- acetamido: COc1cnc(NC(C)=O)cn1, COc1cnc(NC(C)=O)c[nH+]1, 909
- benzyl: COc1cnc(Cc2ccccc2)cn1, COc1cnc(Cc2ccccc2)c[nH+]1, 913
- methoxycarbonyl: COC(=O)c1cnc(OC)cn1, COC(=O)c1c[nH+]c(OC)cn1, 880
- isopropyl: COc1cnc(C(C)C)cn1, COc1cnc(C(C)C)c[nH+]1, 905
- mercapto: COc1cnc(S)cn1, COc1cnc(S)c[nH+]1, 884
- formyl: COc1cnc(C=O)cn1, COc1cnc(C=O)c[nH+]1, 863
- bromo: COc1cnc(Br)cn1, COc1cnc(Br)c[nH+]1, 867
- carboxy: COc1cnc(C(=O)O)cn1, COc1cnc(C(=O)O)c[nH+]1, 860
- nitro: COc1cnc([N+](=O)[O-])cn1, COc1cnc([N+](=O)[O-])c[nH+]1, 832
- dimethylamino: COc1cnc(N(C)C)cn1, COc1cnc(N(C)C)c[nH+]1, 930
- ethynyl: C#Cc1cnc(OC)cn1, C#Cc1c[nH+]c(OC)cn1, 880
- H: COc1cnccn1, COc1cncc[nH+]1, 885
- hydroxy: COc1cnc(O)cn1, COc1cnc(O)c[nH+]1, 888
- phenyl: COc1cnc(-c2ccccc2)cn1, COc1cnc(-c2ccccc2)c[nH+]1, 904
- carbamoyl: COc1cnc(C(N)=O)cn1, COc1cnc(C(N)=O)c[nH+]1, 877
- hydroxymethyl: COc1cnc(CO)cn1, COc1cnc(CO)c[nH+]1, 904
- vinyl: C=Cc1cnc(OC)cn1, C=Cc1c[nH+]c(OC)cn1, 897
- tert-butyl: COc1cnc(C(C)(C)C)cn1, COc1cnc(C(C)(C)C)c[nH+]1, 910
- trifluoromethyl: COc1cnc(C(F)(F)F)cn1, COc1cnc(C(F)(F)F)c[nH+]1, 851
- fluoro: COc1cnc(F)cn1, COc1cnc(F)c[nH+]1, 860
- methylthio: COc1cnc(SC)cn1, COc1cnc(SC)c[nH+]1, 898
- amino: COc1cnc(N)cn1, COc1cnc(N)c[nH+]1, 912
- methoxy: COc1cnc(OC)cn1, COc1c[nH+]c(OC)cn1, 901
- cyclopropyl: COc1cnc(C2CC2)cn1, COc1cnc(C2CC2)c[nH+]1, 898
- methylsulfonyl: COc1cnc(S(C)(=O)=O)cn1, COc1cnc(S(C)(=O)=O)c[nH+]1, 856